## Effects of one substituent (calculated, isolated molecules, 298.15 K, machine-learned potential, ±2 kJ/mol)

### Bond dissociation enthalpy

substituent	molecule	product	bond dissociation enthalpy (kJ/mol)
acetamido	CC(=O)NCNC(=O)Cc1cccs1	CC(=O)NCNC(=O)[CH]c1cccs1 + [H]	343.0
trifluoromethyl	O=C(Cc1cccs1)NCC(F)(F)F	O=C([CH]c1cccs1)NCC(F)(F)F + [H]	354.7
H	CNC(=O)Cc1cccs1	CNC(=O)[CH]c1cccs1 + [H]	356.3
fluoromethyl	O=C(Cc1cccs1)NCCF	O=C([CH]c1cccs1)NCCF + [H]	356.9
2-furyl	O=C(Cc1cccs1)NCc1ccco1	O=C([CH]c1cccs1)NCc1ccco1 + [H]	358.0
silyl	O=C(Cc1cccs1)NC[SiH3]	O=C([CH]c1cccs1)NC[SiH3] + [H]	358.7

substituent	molecule	product	bond dissociation enthalpy (kJ/mol)
methylthio	CSC1CCN([N+](=O)[O-])C(=O)C1	CSC1[CH]CN([N+](=O)[O-])C(=O)C1 + [H]	416.6
mercapto	O=C1CC(S)CCN1[N+](=O)[O-]	O=C1CC(S)[CH]CN1[N+](=O)[O-] + [H]	418.1
methylsulfonyl	CS(=O)(=O)C1CCN([N+](=O)[O-])C(=O)C1	CS(=O)(=O)C1[CH]CN([N+](=O)[O-])C(=O)C1 + [H]	418.9
chloro	O=C1CC(Cl)CCN1[N+](=O)[O-]	O=C1CC(Cl)[CH]CN1[N+](=O)[O-] + [H]	419.6
H	O=C1CCCCN1[N+](=O)[O-]	O=C1CC[CH]CN1[N+](=O)[O-] + [H]	419.8
isopropyl	CC(C)C1CCN([N+](=O)[O-])C(=O)C1	CC(C)C1[CH]CN([N+](=O)[O-])C(=O)C1 + [H]	419.8
carbamoyl	NC(=O)C1CCN([N+](=O)[O-])C(=O)C1	NC(=O)C1[CH]CN([N+](=O)[O-])C(=O)C1 + [H]	420.4
dimethylamino	CN(C)C1CCN([N+](=O)[O-])C(=O)C1	CN(C)C1[CH]CN([N+](=O)[O-])C(=O)C1 + [H]	421.1
phenyl	O=C1CC(c2ccccc2)CCN1[N+](=O)[O-]	O=C1CC(c2ccccc2)[CH]CN1[N+](=O)[O-] + [H]	421.4
nitro	O=C1CC([N+](=O)[O-])CCN1[N+](=O)[O-]	O=C1CC([N+](=O)[O-])[CH]CN1[N+](=O)[O-] + [H]	422.7
cyclopropyl	O=C1CC(C2CC2)CCN1[N+](=O)[O-]	O=C1CC(C2CC2)[CH]CN1[N+](=O)[O-] + [H]	423.1
formyl	O=CC1CCN([N+](=O)[O-])C(=O)C1	O=CC1[CH]CN([N+](=O)[O-])C(=O)C1 + [H]	424.1
carboxy	O=C(O)C1CCN([N+](=O)[O-])C(=O)C1	O=C(O)C1[CH]CN([N+](=O)[O-])C(=O)C1 + [H]	425.0
acetamido	CC(=O)NC1CCN([N+](=O)[O-])C(=O)C1	CC(=O)NC1[CH]CN([N+](=O)[O-])C(=O)C1 + [H]	426.0
methoxy	COC1CCN([N+](=O)[O-])C(=O)C1	COC1[CH]CN([N+](=O)[O-])C(=O)C1 + [H]	426.0
amino	NC1CCN([N+](=O)[O-])C(=O)C1	NC1[CH]CN([N+](=O)[O-])C(=O)C1 + [H]	426.3
trifluoromethyl	O=C1CC(C(F)(F)F)CCN1[N+](=O)[O-]	O=C1CC(C(F)(F)F)[CH]CN1[N+](=O)[O-] + [H]	426.7
hydroxy	O=C1CC(O)CCN1[N+](=O)[O-]	O=C1CC(O)[CH]CN1[N+](=O)[O-] + [H]	427.5
cyano	N#CC1CCN([N+](=O)[O-])C(=O)C1	N#CC1[CH]CN([N+](=O)[O-])C(=O)C1 + [H]	427.6
acetoxy	CC(=O)OC1CCN([N+](=O)[O-])C(=O)C1	CC(=O)OC1[CH]CN([N+](=O)[O-])C(=O)C1 + [H]	428.2

### Deprotonation enthalpy

substituent	molecule	product	deprotonation enthalpy (kJ/mol)
nitro	CC(=O)OC(O)C(=O)OC[N+](=O)[O-]	CC(=O)O[C-](O)C(=O)OC[N+](=O)[O-]	1481.5
methylsulfonyl	CC(=O)OC(O)C(=O)OCS(C)(=O)=O	CC(=O)O[C-](O)C(=O)OCS(C)(=O)=O	1484.0
bromo	CC(=O)OC(O)C(=O)OCBr	CC(=O)O[C-](O)C(=O)OCBr	1499.3
cyano	CC(=O)OC(O)C(=O)OCC#N	CC(=O)O[C-](O)C(=O)OCC#N	1503.5
formyl	CC(=O)OC(O)C(=O)OCC=O	CC(=O)O[C-](O)C(=O)OCC=O	1513.7
hydroxymethyl	CC(=O)OC(O)C(=O)OCCO	CC(=O)O[C-](O)C(=O)OCCO	1517.2
acetamido	CC(=O)NCOC(=O)C(O)OC(C)=O	CC(=O)NCOC(=O)[C-](O)OC(C)=O	1518.4
acetoxy	CC(=O)OCOC(=O)C(O)OC(C)=O	CC(=O)OCOC(=O)[C-](O)OC(C)=O	1522.1
amino	CC(=O)OC(O)C(=O)OCN	CC(=O)O[C-](O)C(=O)OCN	1522.6
mercapto	CC(=O)OC(O)C(=O)OCS	CC(=O)O[C-](O)C(=O)OCS	1523.7
methoxycarbonyl	COC(=O)COC(=O)C(O)OC(C)=O	COC(=O)COC(=O)[C-](O)OC(C)=O	1531.0
methoxy	COCOC(=O)C(O)OC(C)=O	COCOC(=O)[C-](O)OC(C)=O	1531.9
methylthio	CSCOC(=O)C(O)OC(C)=O	CSCOC(=O)[C-](O)OC(C)=O	1532.8
ethynyl	C#CCOC(=O)C(O)OC(C)=O	C#CCOC(=O)[C-](O)OC(C)=O	1540.0
phenyl	CC(=O)OC(O)C(=O)OCc1ccccc1	CC(=O)O[C-](O)C(=O)OCc1ccccc1	1540.4
H	COC(=O)C(O)OC(C)=O	COC(=O)[C-](O)OC(C)=O	1542.1
benzyl	CC(=O)OC(O)C(=O)OCCc1ccccc1	CC(=O)O[C-](O)C(=O)OCCc1ccccc1	1544.4
dimethylamino	CC(=O)OC(O)C(=O)OCN(C)C	CC(=O)O[C-](O)C(=O)OCN(C)C	1546.9
vinyl	C=CCOC(=O)C(O)OC(C)=O	C=CCOC(=O)[C-](O)OC(C)=O	1551.2
cyclopropyl	CC(=O)OC(O)C(=O)OCC1CC1	CC(=O)O[C-](O)C(=O)OCC1CC1	1556.2